**Proton affinities of CC1OCC1[Si](C)(C)C (calculated, gas phase, 298.15 K, ±0.5 kcal/mol)**

| ion formed | atom | proton affinity (kcal/mol) |
| --- | --- | --- |
| CC1[OH+]CC1[Si](C)(C)C | O | 205.0 |